Bond dissociation enthalpies, calculated (isolated molecules, 298.15 K, ±0.02 eV)

**CC(=O)c1ccc(C#N)o1**

bond: radicals formed; bond dissociation enthalpy (eV)
C-C: CC(=O)c1cc[c]o1 + [C]#N; 5.946
C-H: CC(=O)c1[c]cc(C#N)o1 + hydrogen atom, [H]; 5.284
C-H: CC(=O)c1c[c]c(C#N)o1 + hydrogen atom, [H]; 5.255
C-C: acetyl radical, C[C]=O + N#Cc1cc[c]o1; 4.600
C-H: [CH2]C(=O)c1ccc(C#N)o1 + hydrogen atom, [H]; 4.163
C-C: methyl radical, [CH3] + N#Cc1ccc([C]=O)o1; 3.832

**COC1CC(Cc2ccccc2)C(=O)O1**

C-H: COC1CC(Cc2[c]cccc2)C(=O)O1 + hydrogen atom, [H]; 4.896
C-H: COC1CC(Cc2cc[c]cc2)C(=O)O1 + hydrogen atom, [H]; 4.893
C-H: COC1CC(Cc2c[c]ccc2)C(=O)O1 + hydrogen atom, [H]; 4.882
C-C: [CH2]C1CC(OC)OC1=O + phenyl radical, [c]1ccccc1; 4.536
C-H: COC1[CH]C(Cc2ccccc2)C(=O)O1 + hydrogen atom, [H]; 4.384
C-H: CO[C]1CC(Cc2ccccc2)C(=O)O1 + hydrogen atom, [H]; 4.268
C-H: [CH2]OC1CC(Cc2ccccc2)C(=O)O1 + hydrogen atom, [H]; 4.265
C-O: methoxy radical, C[O] + O=C1O[CH]CC1Cc1ccccc1; 4.014
C-H: COC1C[C](Cc2ccccc2)C(=O)O1 + hydrogen atom, [H]; 3.975
C-H: COC1CC([CH]c2ccccc2)C(=O)O1 + hydrogen atom, [H]; 3.881
C-O: methyl radical, [CH3] + [O]C1CC(Cc2ccccc2)C(=O)O1; 3.697
C-C: COC1C[CH]C(=O)O1 + benzyl radical, [CH2]c1ccccc1; 3.209

**C[Si](C)(C)C1CC(SCBr)C(Cl)(C(=O)Oc2cnc[nH]2)O1**

C-H: C[Si](C)(C)C1CC(SCBr)C(Cl)(C(=O)Oc2[c]nc[nH]2)O1 + hydrogen atom, [H]; 5.140
C-H: C[Si](C)(C)C1CC(SCBr)C(Cl)(C(=O)Oc2cn[c][nH]2)O1 + hydrogen atom, [H]; 5.073
C-O: C[Si](C)(C)C1CC(SCBr)C(Cl)(C([O])=O)O1 + [c]1cnc[nH]1; 4.622
C-H: [CH2][Si](C)(C)C1CC(SCBr)C(Cl)(C(=O)Oc2cnc[nH]2)O1 + hydrogen atom, [H]; 4.396
C-H: C[Si](C)(C)C1[CH]C(SCBr)C(Cl)(C(=O)Oc2cnc[nH]2)O1 + hydrogen atom, [H]; 4.230
C-H: C[Si](C)(C)C1CC(S[CH]Br)C(Cl)(C(=O)Oc2cnc[nH]2)O1 + hydrogen atom, [H]; 4.090
C-H: C[Si](C)(C)C1C[C](SCBr)C(Cl)(C(=O)Oc2cnc[nH]2)O1 + hydrogen atom, [H]; 4.059
C-Si: methyl radical, [CH3] + C[Si](C)C1CC(SCBr)C(Cl)(C(=O)Oc2cnc[nH]2)O1; 4.046
N-H: C[Si](C)(C)C1CC(SCBr)C(Cl)(C(=O)OC2=CN=C[N]2)O1 + hydrogen atom, [H]; 3.944
C-H: C[Si](C)(C)[C]1CC(SCBr)C(Cl)(C(=O)Oc2cnc[nH]2)O1 + hydrogen atom, [H]; 3.898
C-Si: C[Si](C)C + O=C(Oc1cnc[nH]1)C1(Cl)O[CH]CC1SCBr; 3.750
C-C: C[Si](C)(C)C1CC(SCBr)[C](Cl)O1 + O=[C]Oc1cnc[nH]1; 3.742
C-S: C[Si](C)(C)C1C[CH]C(Cl)(C(=O)Oc2cnc[nH]2)O1 + [S]CBr; 3.234
C-S: C[Si](C)(C)C1CC([S])C(Cl)(C(=O)Oc2cnc[nH]2)O1 + [CH2]Br; 3.213
C-Cl: C[Si](C)(C)C1CC(SCBr)[C](C(=O)Oc2cnc[nH]2)O1 + chlorine atom, [Cl]; 2.865
C-Br: [CH2]SC1CC([Si](C)(C)C)OC1(Cl)C(=O)Oc1cnc[nH]1 + bromine atom, [Br]; 2.769
C-O: C[Si](C)(C)C1CC(SCBr)C(Cl)([C]=O)O1 + [O]c1cnc[nH]1; 2.621

**CC(=O)c1cc(C(C)C)ccn1**

C-H: CC(=O)c1[c]c(C(C)C)ccn1 + hydrogen atom, [H]; 4.956
C-H: CC(=O)c1cc(C(C)C)[c]cn1 + hydrogen atom, [H]; 4.901
C-H: CC(=O)c1cc(C(C)C)c[c]n1 + hydrogen atom, [H]; 4.663
C-H: [CH2]C(C)c1ccnc(C(C)=O)c1 + hydrogen atom, [H]; 4.416
C-C: CC(=O)c1c[c]ccn1 + isopropyl radical, C[CH]C; 4.395
C-H: [CH2]C(=O)c1cc(C(C)C)ccn1 + hydrogen atom, [H]; 4.145
C-C: acetyl radical, C[C]=O + CC(C)c1c[c]ncc1; 4.085
C-C: methyl radical, [CH3] + CC(C)c1ccnc([C]=O)c1; 3.840
C-H: C[C](C)c1ccnc(C(C)=O)c1 + hydrogen atom, [H]; 3.760
C-C: C[CH]c1ccnc(C(C)=O)c1 + methyl radical, [CH3]; 3.354

**CS(=O)(=O)CC(=O)c1cccc(S(C)(=O)=O)c1**

C-H: CS(=O)(=O)CC(=O)c1cc[c]c(S(C)(=O)=O)c1 + hydrogen atom, [H]; 5.001
C-H: CS(=O)(=O)CC(=O)c1[c]ccc(S(C)(=O)=O)c1 + hydrogen atom, [H]; 4.945
C-H: CS(=O)(=O)CC(=O)c1c[c]cc(S(C)(=O)=O)c1 + hydrogen atom, [H]; 4.921
C-H: CS(=O)(=O)CC(=O)c1[c]c(S(C)(=O)=O)ccc1 + hydrogen atom, [H]; 4.902
C-H: [CH2]S(=O)(=O)CC(=O)c1cccc(S(C)(=O)=O)c1 + hydrogen atom, [H]; 4.541
C-H: [CH2]S(=O)(=O)c1cccc(C(=O)CS(C)(=O)=O)c1 + hydrogen atom, [H]; 4.533
C-C: CS(=O)(=O)C[C]=O + CS(=O)(=O)c1c[c]ccc1; 4.393
C-H: CS(=O)(=O)[CH]C(=O)c1cccc(S(C)(=O)=O)c1 + hydrogen atom, [H]; 4.360
C-C: [CH2]S(C)(=O)=O + CS(=O)(=O)c1cccc([C]=O)c1; 3.781
C-S: CS(=O)(=O)CC(=O)c1c[c]ccc1 + C[S](=O)=O; 3.606
C-S: methyl radical, [CH3] + CS(=O)(=O)c1cccc(C(=O)C[S](=O)=O)c1; 3.226
C-S: CS(=O)(=O)CC(=O)c1cccc([S](=O)=O)c1 + methyl radical, [CH3]; 3.177
C-S: C[S](=O)=O + [CH2]C(=O)c1cccc(S(C)(=O)=O)c1; 2.824

**CC(=O)c1cccc(C=CCC(C)C)c1**

C-C: CC(=O)c1c[c]ccc1 + [CH]=CCC(C)C; 5.076
C-H: CC(=O)c1cc[c]c(C=CCC(C)C)c1 + hydrogen atom, [H]; 4.899
C-H: CC(=O)c1c[c]cc(C=CCC(C)C)c1 + hydrogen atom, [H]; 4.891
C-H: CC(=O)c1[c]ccc(C=CCC(C)C)c1 + hydrogen atom, [H]; 4.865
C-H: CC(=O)c1[c]c(C=CCC(C)C)ccc1 + hydrogen atom, [H]; 4.834
C-H: CC(=O)c1cccc(C=[C]CC(C)C)c1 + hydrogen atom, [H]; 4.683
C-H: CC(=O)c1cccc([C]=CCC(C)C)c1 + hydrogen atom, [H]; 4.513
C-C: [CH]=Cc1cccc(C(C)=O)c1 + [CH2]C(C)C; 4.453
C-H: [CH2]C(C)CC=Cc1cccc(C(C)=O)c1 + hydrogen atom, [H]; 4.413
C-C: acetyl radical, C[C]=O + CC(C)CC=Cc1c[c]ccc1; 4.242
C-H: C[C](C)CC=Cc1cccc(C(C)=O)c1 + hydrogen atom, [H]; 4.220
C-H: [CH2]C(=O)c1cccc(C=CCC(C)C)c1 + hydrogen atom, [H]; 4.191
C-C: C[CH]CC=Cc1cccc(C(C)=O)c1 + methyl radical, [CH3]; 3.861
C-C: methyl radical, [CH3] + CC(C)CC=Cc1cccc([C]=O)c1; 3.680
C-H: CC(=O)c1cccc(C=C[CH]C(C)C)c1 + hydrogen atom, [H]; 3.546
C-C: [CH2]C=Cc1cccc(C(C)=O)c1 + isopropyl radical, C[CH]C; 3.013

**CN(CC1CC1)C(=O)CS**

C-H: CN(CC1[CH]C1)C(=O)CS + hydrogen atom, [H]; 4.712
C-H: CN(C[C]1CC1)C(=O)CS + hydrogen atom, [H]; 4.606
C-H: [CH2]N(CC1CC1)C(=O)CS + hydrogen atom, [H]; 4.013
C-H: CN([CH]C1CC1)C(=O)CS + hydrogen atom, [H]; 4.003
C-C: [CH2]N(C)C(=O)CS + [CH]1CC1; 3.964
C-N: C[N]CC1CC1 + O=[C]CS; 3.943
C-N: methyl radical, [CH3] + O=C(CS)[N]CC1CC1; 3.858
S-H: CN(CC1CC1)C(=O)C[S] + hydrogen atom, [H]; 3.794
C-N: C[N]C(=O)CS + [CH2]C1CC1; 3.781
C-H: CN(CC1CC1)C(=O)[CH]S + hydrogen atom, [H]; 3.661
C-C: CN([C]=O)CC1CC1 + [CH2]S; 3.394
C-S: [CH2]C(=O)N(C)CC1CC1 + sulfanyl radical, [SH]; 3.068

**CCc1cc(C(=O)O)ccc1F**

C-F: CCc1[c]ccc(C(=O)O)c1 + fluorine atom, [F]; 5.507
C-H: CCc1cc(C(=O)O)c[c]c1F + hydrogen atom, [H]; 5.004
C-H: CCc1cc(C(=O)O)[c]cc1F + hydrogen atom, [H]; 4.959
C-H: CCc1[c]c(C(=O)O)ccc1F + hydrogen atom, [H]; 4.942
C-O: CCc1cc([C]=O)ccc1F + hydroxyl radical, [OH]; 4.751
O-H: CCc1cc(C([O])=O)ccc1F + hydrogen atom, [H]; 4.751
C-C: CCc1c[c]ccc1F + O=[C]O; 4.680
C-C: ethyl radical, [CH2]C + O=C(O)c1c[c]c(F)cc1; 4.584
C-H: [CH2]Cc1cc(C(=O)O)ccc1F + hydrogen atom, [H]; 4.432
C-H: C[CH]c1cc(C(=O)O)ccc1F + hydrogen atom, [H]; 3.818
C-C: methyl radical, [CH3] + [CH2]c1cc(C(=O)O)ccc1F; 3.402